## Conformers of NC(=O)C1CCN(C(F)(F)F)CC1, calculated (isolated molecules, atoms numbered as in the SMILES, hydrogens last, from a machine-learned potential, ±0.004 eV)

conformer: shape | relative energy (eV)
1: H14-N1-C2-O3 -1°; N1-C2-C4-C5 136°; C6-N7-C8-F9 55°; C2 on C4 equatorial; C8 on N7 equatorial | 0.000
2: H14-N1-C2-O3 1°; N1-C2-C4-C5 -61°; C6-N7-C8-F9 56°; C2 on C4 equatorial; C8 on N7 equatorial | 0.051
3: H14-N1-C2-O3 -1°; N1-C2-C4-C5 -121°; C6-N7-C8-F9 -68°; C2 on C4 equatorial; C8 on N7 axial | 0.088
4: H14-N1-C2-O3 8°; N1-C2-C4-C5 173°; C6-N7-C8-F9 53°; C2 on C4 axial; C8 on N7 axial | 0.096
5: H14-N1-C2-O3 10°; N1-C2-C4-C5 -179°; C6-N7-C8-F9 -67°; C2 on C4 axial; C8 on N7 axial | 0.096